**Bond dissociation enthalpies (calculated, gas phase, 298.15 K, machine-learned potential, ±0.02 eV)**

CSc1ccc(C2CC2)nc1:

bond	radicals formed	bond dissociation enthalpy (eV)
C-H	CSc1c[c]c(C2CC2)nc1 + [H] (hydrogen atom)	4.890
C-H	CSc1[c]cc(C2CC2)nc1 + [H] (hydrogen atom)	4.837
C-C	CSc1cc[c]nc1 + [CH]1CC1	4.818
C-H	CSc1ccc(C2[CH]C2)nc1 + [H] (hydrogen atom)	4.791
C-H	CSc1[c]nc(C2CC2)cc1 + [H] (hydrogen atom)	4.592
C-H	CSc1ccc([C]2CC2)nc1 + [H] (hydrogen atom)	4.345
C-H	[CH2]Sc1ccc(C2CC2)nc1 + [H] (hydrogen atom)	4.066
C-S	C[S] + [c]1ccc(C2CC2)nc1	3.758
C-S	[CH3] (methyl radical) + [S]c1ccc(C2CC2)nc1	2.850

CC(C)c1cccc(C=CCC#N)c1:

bond	radicals formed	bond dissociation enthalpy (eV)
C-C	CC(C)c1c[c]ccc1 + [CH]=CCC#N	5.100
C-H	CC(C)c1[c]c(C=CCC#N)ccc1 + [H] (hydrogen atom)	4.879
C-H	CC(C)c1c[c]cc(C=CCC#N)c1 + [H] (hydrogen atom)	4.877
C-H	CC(C)c1[c]ccc(C=CCC#N)c1 + [H] (hydrogen atom)	4.874
C-H	CC(C)c1cc[c]c(C=CCC#N)c1 + [H] (hydrogen atom)	4.860
C-H	CC(C)c1cccc(C=[C]CC#N)c1 + [H] (hydrogen atom)	4.776
C-H	CC(C)c1cccc([C]=CCC#N)c1 + [H] (hydrogen atom)	4.543
C-H	[CH2]C(C)c1cccc(C=CCC#N)c1 + [H] (hydrogen atom)	4.405
C-C	[CH2]C=Cc1cccc(C(C)C)c1 + [C]#N	4.392
C-C	C[CH]C (isopropyl radical) + N#CCC=Cc1c[c]ccc1	4.375
C-C	[CH]=Cc1cccc(C(C)C)c1 + [CH2]C#N	4.080
C-H	C[C](C)c1cccc(C=CCC#N)c1 + [H] (hydrogen atom)	3.763
C-C	[CH3] (methyl radical) + C[CH]c1cccc(C=CCC#N)c1	3.363
C-H	CC(C)c1cccc(C=C[CH]C#N)c1 + [H] (hydrogen atom)	3.343

C=CCC=Cc1cccc(C(C)(C)C)c1:

bond	radicals formed	bond dissociation enthalpy (eV)
C-C	[CH]=CCC=C + CC(C)(C)c1c[c]ccc1	5.055
C-H	C=CCC=Cc1[c]ccc(C(C)(C)C)c1 + [H] (hydrogen atom)	4.872
C-H	C=CCC=Cc1c[c]cc(C(C)(C)C)c1 + [H] (hydrogen atom)	4.866
C-H	C=CCC=Cc1cc[c]c(C(C)(C)C)c1 + [H] (hydrogen atom)	4.840
C-H	[CH]=CCC=Cc1cccc(C(C)(C)C)c1 + [H] (hydrogen atom)	4.820
C-H	C=CCC=Cc1[c]c(C(C)(C)C)ccc1 + [H] (hydrogen atom)	4.793
C-H	C=CC[C]=Cc1cccc(C(C)(C)C)c1 + [H] (hydrogen atom)	4.699
C-H	C=[C]CC=Cc1cccc(C(C)(C)C)c1 + [H] (hydrogen atom)	4.689
C-H	C=CCC=[C]c1cccc(C(C)(C)C)c1 + [H] (hydrogen atom)	4.522
C-H	[CH2]C(C)(C)c1cccc(C=CCC=C)c1 + [H] (hydrogen atom)	4.434
C-C	C=CCC=Cc1c[c]ccc1 + C[C](C)C (tert-butyl radical)	4.259
C-C	[CH2]C=C (allyl radical) + [CH]=Cc1cccc(C(C)(C)C)c1	3.782
C-C	[CH]=C (vinyl radical) + [CH2]C=Cc1cccc(C(C)(C)C)c1	3.522
C-C	C=CCC=Cc1cccc([C](C)C)c1 + [CH3] (methyl radical)	3.293
C-H	C=C[CH]C=Cc1cccc(C(C)(C)C)c1 + [H] (hydrogen atom)	3.129

O=C(O)CC=CC(=O)CS:

bond	radicals formed	bond dissociation enthalpy (eV)
O-H	[O]C(=O)CC=CC(=O)CS + [H] (hydrogen atom)	4.801
C-H	O=C(O)CC=[C]C(=O)CS + [H] (hydrogen atom)	4.782
C-O	O=[C]CC=CC(=O)CS + [OH] (hydroxyl radical)	4.752
C-H	O=C(O)C[C]=CC(=O)CS + [H] (hydrogen atom)	4.683
C-C	[CH2]C(=O)O + [CH]=CC(=O)CS	4.199
C-C	[CH]=CCC(=O)O + O=[C]CS	4.188
S-H	O=C(O)CC=CC(=O)C[S] + [H] (hydrogen atom)	3.794
C-H	O=C([CH]S)C=CCC(=O)O + [H] (hydrogen atom)	3.533
C-H	O=C(O)[CH]C=CC(=O)CS + [H] (hydrogen atom)	3.506
C-C	O=[C]C=CCC(=O)O + [CH2]S	3.325
C-C	O=[C]O + [CH2]C=CC(=O)CS	3.224
C-S	[CH2]C(=O)C=CCC(=O)O + [SH] (sulfanyl radical)	2.945

C=CC=C(C=O)c1ccccc1:

bond	radicals formed	bond dissociation enthalpy (eV)
C-C	[CH]=C (vinyl radical) + [CH]=C(C=O)c1ccccc1	5.133
C-C	C=CC=[C]C=O + [c]1ccccc1 (phenyl radical)	5.090
C-H	C=CC=C(C=O)c1cc[c]cc1 + [H] (hydrogen atom)	4.893
C-H	C=CC=C(C=O)c1c[c]ccc1 + [H] (hydrogen atom)	4.885
C-H	C=CC=C(C=O)c1[c]cccc1 + [H] (hydrogen atom)	4.880
C-H	[CH]=CC=C(C=O)c1ccccc1 + [H] (hydrogen atom)	4.852
C-H	C=C[C]=C(C=O)c1ccccc1 + [H] (hydrogen atom)	4.461
C-H	C=[C]C=C(C=O)c1ccccc1 + [H] (hydrogen atom)	4.178
C-C	C=CC=[C]c1ccccc1 + [CH]=O (formyl radical)	3.919
C-H	C=CC=C([C]=O)c1ccccc1 + [H] (hydrogen atom)	3.916

C#CC1CC(=O)N(S)C1:

bond	radicals formed	bond dissociation enthalpy (eV)
C-H	[C]#CC1CC(=O)N(S)C1 + [H] (hydrogen atom)	5.796
C-C	[C]#C + O=C1C[CH]CN1S	5.309
C-H	C#CC1[CH]C(=O)N(S)C1 + [H] (hydrogen atom)	4.192
C-H	C#CC1[CH]N(S)C(=O)C1 + [H] (hydrogen atom)	4.134
C-H	C#C[C]1CC(=O)N(S)C1 + [H] (hydrogen atom)	3.763
S-H	C#CC1CC(=O)N([S])C1 + [H] (hydrogen atom)	3.257
N-S	C#CC1C[N]C(=O)C1 + [SH] (sulfanyl radical)	3.079

O=C(C=CCCl)CCl:

bond	radicals formed	bond dissociation enthalpy (eV)
C-H	O=C([C]=CCCl)CCl + [H] (hydrogen atom)	4.752
C-H	O=C(C=[C]CCl)CCl + [H] (hydrogen atom)	4.698
C-C	[CH]=CC(=O)CCl + [CH2]Cl	4.319
C-C	O=[C]CCl + [CH]=CCCl	4.173
C-H	O=C([CH]Cl)C=CCCl + [H] (hydrogen atom)	3.949
C-H	O=C(C=C[CH]Cl)CCl + [H] (hydrogen atom)	3.485
C-C	O=[C]C=CCCl + [CH2]Cl	3.451
C-Cl	[CH2]C(=O)C=CCCl + [Cl] (chlorine atom)	3.258
C-Cl	[CH2]C=CC(=O)CCl + [Cl] (chlorine atom)	2.834

COC(=O)C1CCCC1P(C)(C)=O:

bond	radicals formed	bond dissociation enthalpy (eV)
C-H	[CH2]P(C)(=O)C1CCCC1C(=O)OC + [H] (hydrogen atom)	4.474
C-O	C[O] (methoxy radical) + CP(C)(=O)C1CCCC1[C]=O	4.354
C-H	[CH2]OC(=O)C1CCCC1P(C)(C)=O + [H] (hydrogen atom)	4.312
C-H	COC(=O)C1[CH]CCC1P(C)(C)=O + [H] (hydrogen atom)	4.299
C-H	COC(=O)C1C[CH]CC1P(C)(C)=O + [H] (hydrogen atom)	4.282
C-H	COC(=O)C1CC[CH]C1P(C)(C)=O + [H] (hydrogen atom)	4.209
C-H	COC(=O)C1CCC[C]1P(C)(C)=O + [H] (hydrogen atom)	4.116
C-C	CO[C]=O + CP(C)(=O)C1[CH]CCC1	3.958
C-H	COC(=O)[C]1CCCC1P(C)(C)=O + [H] (hydrogen atom)	3.862
C-O	[CH3] (methyl radical) + CP(C)(=O)C1CCCC1C([O])=O	3.794
C-P	COC(=O)C1CCCC1[P](C)=O + [CH3] (methyl radical)	3.767
C-P	COC(=O)C1[CH]CCC1 + C[P](C)=O	3.617